Computed bond dissociation enthalpy by substituent (isolated molecules, 298.15 K, from a machine-learned potential, ±0.5 kcal/mol):

{"substituent": "vinyl", "molecule": "C=CCCC(C)F", "product": "[CH2]C=C + [CH2]C(C)F", "bond_dissociation_enthalpy_kcal_per_mol": 76.3}
{"substituent": "phenyl", "molecule": "CC(F)CCc1ccccc1", "product": "[CH2]C(C)F + [CH2]c1ccccc1", "bond_dissociation_enthalpy_kcal_per_mol": 79.3}
{"substituent": "ethynyl", "molecule": "C#CCCC(C)F", "product": "C#C[CH2] + [CH2]C(C)F", "bond_dissociation_enthalpy_kcal_per_mol": 80.3}
{"substituent": "mercapto", "molecule": "CC(F)CCS", "product": "[CH2]C(C)F + [CH2]S", "bond_dissociation_enthalpy_kcal_per_mol": 84.9}
{"substituent": "acetyl", "molecule": "CC(=O)CCC(C)F", "product": "[CH2]C(C)=O + [CH2]C(C)F", "bond_dissociation_enthalpy_kcal_per_mol": 86.4}
{"substituent": "hydroxy", "molecule": "CC(F)CCO", "product": "[CH2]C(C)F + [CH2]O", "bond_dissociation_enthalpy_kcal_per_mol": 88.5}
{"substituent": "methoxy", "molecule": "COCCC(C)F", "product": "[CH2]OC + [CH2]C(C)F", "bond_dissociation_enthalpy_kcal_per_mol": 88.5}
{"substituent": "carbamoyl", "molecule": "CC(F)CCC(N)=O", "product": "[CH2]C(C)F + [CH2]C(N)=O", "bond_dissociation_enthalpy_kcal_per_mol": 88.9}
{"substituent": "acetoxy", "molecule": "CC(=O)OCCC(C)F", "product": "[CH2]OC(C)=O + [CH2]C(C)F", "bond_dissociation_enthalpy_kcal_per_mol": 91.0}
{"substituent": "hydroxymethyl", "molecule": "CC(F)CCCO", "product": "[CH2]C(C)F + [CH2]CO", "bond_dissociation_enthalpy_kcal_per_mol": 91.2}
{"substituent": "nitro", "molecule": "CC(F)CC[N+](=O)[O-]", "product": "[CH2]C(C)F + [CH2][N+](=O)[O-]", "bond_dissociation_enthalpy_kcal_per_mol": 92.1}
{"substituent": "trifluoromethyl", "molecule": "CC(F)CCC(F)(F)F", "product": "[CH2]C(C)F + [CH2]C(F)(F)F", "bond_dissociation_enthalpy_kcal_per_mol": 94.4}

{"substituent": "phenyl", "molecule": "O=C(Cc1ccccc1)Nc1ccccc1", "product": "O=[C]Nc1ccccc1 + [CH2]c1ccccc1", "bond_dissociation_enthalpy_kcal_per_mol": 76.5}
{"substituent": "cyano", "molecule": "N#CCC(=O)Nc1ccccc1", "product": "[CH2]C#N + O=[C]Nc1ccccc1", "bond_dissociation_enthalpy_kcal_per_mol": 79.7}
{"substituent": "carboxy", "molecule": "O=C(O)CC(=O)Nc1ccccc1", "product": "[CH2]C(=O)O + O=[C]Nc1ccccc1", "bond_dissociation_enthalpy_kcal_per_mol": 84.0}
{"substituent": "methoxycarbonyl", "molecule": "COC(=O)CC(=O)Nc1ccccc1", "product": "[CH2]C(=O)OC + O=[C]Nc1ccccc1", "bond_dissociation_enthalpy_kcal_per_mol": 84.7}
{"substituent": "nitro", "molecule": "O=C(C[N+](=O)[O-])Nc1ccccc1", "product": "O=[C]Nc1ccccc1 + [CH2][N+](=O)[O-]", "bond_dissociation_enthalpy_kcal_per_mol": 85.0}
{"substituent": "hydroxy", "molecule": "O=C(CO)Nc1ccccc1", "product": "O=[C]Nc1ccccc1 + [CH2]O", "bond_dissociation_enthalpy_kcal_per_mol": 85.4}
{"substituent": "acetoxy", "molecule": "CC(=O)OCC(=O)Nc1ccccc1", "product": "[CH2]OC(C)=O + O=[C]Nc1ccccc1", "bond_dissociation_enthalpy_kcal_per_mol": 86.0}
{"substituent": "bromo", "molecule": "O=C(CBr)Nc1ccccc1", "product": "O=[C]Nc1ccccc1 + [CH2]Br", "bond_dissociation_enthalpy_kcal_per_mol": 86.2}
{"substituent": "ethyl", "molecule": "CCCC(=O)Nc1ccccc1", "product": "[CH2]CC + O=[C]Nc1ccccc1", "bond_dissociation_enthalpy_kcal_per_mol": 87.6}
{"substituent": "tert-butyl", "molecule": "CC(C)(C)CC(=O)Nc1ccccc1", "product": "[CH2]C(C)(C)C + O=[C]Nc1ccccc1", "bond_dissociation_enthalpy_kcal_per_mol": 87.7}
{"substituent": "benzyl", "molecule": "O=C(CCc1ccccc1)Nc1ccccc1", "product": "O=[C]Nc1ccccc1 + [CH2]Cc1ccccc1", "bond_dissociation_enthalpy_kcal_per_mol": 89.6}
{"substituent": "hydroxymethyl", "molecule": "O=C(CCO)Nc1ccccc1", "product": "O=[C]Nc1ccccc1 + [CH2]CO", "bond_dissociation_enthalpy_kcal_per_mol": 90.1}

{"substituent": "amino", "molecule": "Nc1cccc2ccc(CO)cc12", "product": "Nc1cccc2c[c]c(CO)cc12 + [H]", "bond_dissociation_enthalpy_kcal_per_mol": 112.6}
{"substituent": "tert-butyl", "molecule": "CC(C)(C)c1cccc2ccc(CO)cc12", "product": "CC(C)(C)c1cccc2c[c]c(CO)cc12 + [H]", "bond_dissociation_enthalpy_kcal_per_mol": 113.0}
{"substituent": "methylthio", "molecule": "CSc1cccc2ccc(CO)cc12", "product": "CSc1cccc2c[c]c(CO)cc12 + [H]", "bond_dissociation_enthalpy_kcal_per_mol": 113.0}
{"substituent": "vinyl", "molecule": "C=Cc1cccc2ccc(CO)cc12", "product": "C=Cc1cccc2c[c]c(CO)cc12 + [H]", "bond_dissociation_enthalpy_kcal_per_mol": 113.4}
{"substituent": "cyclopropyl", "molecule": "OCc1ccc2cccc(C3CC3)c2c1", "product": "OCc1[c]cc2cccc(C3CC3)c2c1 + [H]", "bond_dissociation_enthalpy_kcal_per_mol": 113.4}
{"substituent": "methoxy", "molecule": "COc1cccc2ccc(CO)cc12", "product": "COc1cccc2c[c]c(CO)cc12 + [H]", "bond_dissociation_enthalpy_kcal_per_mol": 113.4}
{"substituent": "mercapto", "molecule": "OCc1ccc2cccc(S)c2c1", "product": "OCc1[c]cc2cccc(S)c2c1 + [H]", "bond_dissociation_enthalpy_kcal_per_mol": 113.5}
{"substituent": "carbamoyl", "molecule": "NC(=O)c1cccc2ccc(CO)cc12", "product": "NC(=O)c1cccc2c[c]c(CO)cc12 + [H]", "bond_dissociation_enthalpy_kcal_per_mol": 113.5}
{"substituent": "acetyl", "molecule": "CC(=O)c1cccc2ccc(CO)cc12", "product": "CC(=O)c1cccc2c[c]c(CO)cc12 + [H]", "bond_dissociation_enthalpy_kcal_per_mol": 113.5}
{"substituent": "fluoro", "molecule": "OCc1ccc2cccc(F)c2c1", "product": "OCc1[c]cc2cccc(F)c2c1 + [H]", "bond_dissociation_enthalpy_kcal_per_mol": 113.6}
{"substituent": "carboxy", "molecule": "O=C(O)c1cccc2ccc(CO)cc12", "product": "O=C(O)c1cccc2c[c]c(CO)cc12 + [H]", "bond_dissociation_enthalpy_kcal_per_mol": 113.6}
{"substituent": "bromo", "molecule": "OCc1ccc2cccc(Br)c2c1", "product": "OCc1[c]cc2cccc(Br)c2c1 + [H]", "bond_dissociation_enthalpy_kcal_per_mol": 113.8}